Tautomers (calculated, isolated molecules, 298.15 K, machine-learned potential, ±3 kJ/mol)

{"tautomer_a": "NCC1C(=O)C=Cc2noc(CCO)c21", "tautomer_b": "NCc1c(O)ccc2noc(CCO)c12", "delta_h_a_to_b_kj_per_mol": -19.6, "delta_g_a_to_b_kj_per_mol": -20.7}